Computed enthalpies of isomers (gas phase, 298.15 K):

C9H10F3N5 (±0.012 eV)

{"isomer": "Nc1cnc(/C=N\\[C@H]2C[C@@H](C(F)(F)F)N2)cn1", "delta_h_relative_to_the_lowest_isomer_listed_ev": 0.229}
{"isomer": "Nc1cnc(/C=N/[C@H]2C[C@H](C(F)(F)F)N2)cn1", "delta_h_relative_to_the_lowest_isomer_listed_ev": 0.002}
{"isomer": "Nc1cnc(/C=N\\[C@H]2C[C@H](C(F)(F)F)N2)cn1", "delta_h_relative_to_the_lowest_isomer_listed_ev": 0.206}
{"isomer": "Nc1cnc(/C=N/[C@H]2C[C@@H](C(F)(F)F)N2)cn1", "delta_h_relative_to_the_lowest_isomer_listed_ev": 0.000}

C10H20FN3O4S (±0.013 eV)

{"isomer": "CO[C@H](N)[C@H]1N(C(C)C)CC[C@@]1(F)S(=O)(=O)NC=O", "delta_h_relative_to_the_lowest_isomer_listed_ev": 0.184}
{"isomer": "CO[C@H](N)[C@@H]1N(C(C)C)CC[C@@]1(F)S(=O)(=O)NC=O", "delta_h_relative_to_the_lowest_isomer_listed_ev": 0.122}
{"isomer": "CO[C@H](N)[C@H]1N(C(C)C)CC[C@]1(F)S(=O)(=O)NC=O", "delta_h_relative_to_the_lowest_isomer_listed_ev": 0.000}
{"isomer": "CO[C@H](N)[C@@H]1N(C(C)C)CC[C@]1(F)S(=O)(=O)NC=O", "delta_h_relative_to_the_lowest_isomer_listed_ev": 0.192}

C4H8ClNO3S (±0.009 eV)

{"isomer": "C[S@](=O)[C@@H](Cl)CC[N+](=O)[O-]", "delta_h_relative_to_the_lowest_isomer_listed_ev": 0.027}
{"isomer": "C[S@](=O)[C@H](Cl)CC[N+](=O)[O-]", "delta_h_relative_to_the_lowest_isomer_listed_ev": 0.000}

C8H8O2S (±0.009 eV)

{"isomer": "C[S@](=O)[C@@H]1C=C1c1ccco1", "delta_h_relative_to_the_lowest_isomer_listed_ev": 0.000}
{"isomer": "C[S@](=O)[C@H]1C=C1c1ccco1", "delta_h_relative_to_the_lowest_isomer_listed_ev": 0.054}

C7H12FNO (±0.009 eV)

{"isomer": "CC(=O)N[C@H]1CC[C@@H]1CF", "delta_h_relative_to_the_lowest_isomer_listed_ev": 0.010}
{"isomer": "CC(=O)N[C@H]1CC[C@H]1CF", "delta_h_relative_to_the_lowest_isomer_listed_ev": 0.000}

C6H11BO3S (±0.02 eV)

{"isomer": "C=C(C)CC(=O)SCB(O)O", "delta_h_relative_to_the_lowest_isomer_listed_ev": 0.000}
{"isomer": "C=CCCC(=S)OCB(O)O", "delta_h_relative_to_the_lowest_isomer_listed_ev": 0.800}
{"isomer": "C=CCCSC(=O)CB(O)O", "delta_h_relative_to_the_lowest_isomer_listed_ev": 0.050}
{"isomer": "OB(O)[C@H]1OC[C@@H]2SCC[C@@H]21", "delta_h_relative_to_the_lowest_isomer_listed_ev": 0.073}

C17H23ClN4O2 (±0.04 eV)

{"isomer": "ONc1cc[nH]c1COc1cc(C[C@H]2CCCC[C@H](Cl)C2)cnn1", "delta_h_relative_to_the_lowest_isomer_listed_ev": 1.074}
{"isomer": "NC[C@]1(/N=C/[C@H]2CCC[C@H](OC(=O)c3cccnn3)C2)CC[C@@H]1Cl", "delta_h_relative_to_the_lowest_isomer_listed_ev": 0.000}

C11H9FO3 (±0.011 eV)

{"isomer": "O=C(O)/C=C/C(=O)Cc1ccc(F)cc1", "delta_h_relative_to_the_lowest_isomer_listed_ev": 0.000}
{"isomer": "O=C(O)/C=C\\C(=O)Cc1ccc(F)cc1", "delta_h_relative_to_the_lowest_isomer_listed_ev": 0.125}